# Tautomers (calculated, isolated molecules, 298.15 K, machine-learned potential, ±1.9 kJ/mol)

tautomer A	tautomer B	ΔH (A to B) (kJ/mol)	ΔG (A to B) (kJ/mol)
OC(O)=CC=COCc1ccc(C(F)(F)F)cc1	O=C(O)CC=COCc1ccc(C(F)(F)F)cc1	-76	-79
OC(O)=COC=CC1CO1	O=C(O)COC=CC1CO1	-106	-97
[O-][N+](O)=COC=CCCl	O=[N+]([O-])COC=CCCl	-64	-61